**Computed tautomers (gas phase, 298.15 K, machine-learned potential, ±2 kJ/mol)**

tautomer A: tautomer B | ΔH (A to B) (kJ/mol) | ΔG (A to B) (kJ/mol)
OC=C1CCCCC1Cc1ccccc1: O=CC1CCCCC1Cc1ccccc1 | -35.0 | -34.0
CN(C)C=C(O)NCCN: CN(C)CC(=O)NCCN | -91.0 | -91.4
CN(C)CC(O)=NCCN: CN(C)CC(=O)NCCN | -54.2 | -55.9
C=C(O)OC=C(O)CCc1ccccc1: CC(=O)OCC(=O)CCc1ccccc1 | -143.9 | -146.3
CC(=O)OCC(O)=CCc1ccccc1: CC(=O)OCC(=O)CCc1ccccc1 | -33.6 | -34.6
C=C(O)OCC(O)=CCc1ccccc1: CC(=O)OCC(=O)CCc1ccccc1 | -153.7 | -155.4
CC(=O)OC=C(O)CCc1ccccc1: CC(=O)OCC(=O)CCc1ccccc1 | -38.3 | -37.2
C=C(O)NCOC(O)=CSC: CSCC(=O)OCNC(C)=O | -195.9 | -200.0
CSCC(=O)OCN=C(C)O: CSCC(=O)OCNC(C)=O | -54.7 | -60.2
C=C(O)NCOC(=O)CSC: CSCC(=O)OCNC(C)=O | -105.8 | -107.8
CSC=C(O)OCN=C(C)O: CSCC(=O)OCNC(C)=O | -149.5 | -150.3
COC=C(O)N(C)CS(C)(=O)=O: COCC(=O)N(C)CS(C)(=O)=O | -89.3 | -91.3
S=C1CC=C(C2CC2)S1: Sc1ccc(C2CC2)s1 | -35.2 | -36.4
CC(O)=C1NC(S(C)(=O)=O)Cc2[nH]c(CCO)nc21: CC(=O)C1NC(S(C)(=O)=O)Cc2nc(CCO)[nH]c21 | -8.3 | -9.3
C=C(O)C1NC(S(C)(=O)=O)CC2=C1NC(=CCO)N2: CC(=O)C1NC(S(C)(=O)=O)Cc2nc(CCO)[nH]c21 | -153.5 | -153.0
C=C(O)C1NC(S(C)(=O)=O)Cc2nc(CCO)[nH]c21: CC(=O)C1NC(S(C)(=O)=O)Cc2nc(CCO)[nH]c21 | -43.9 | -45.7
CC(=O)C1NC(S(C)(=O)=O)Cc2[nH]c(CCO)nc21: CC(=O)C1NC(S(C)(=O)=O)Cc2nc(CCO)[nH]c21 | -8.8 | -7.8
C=CN=CC=CC(=N)O: C=CN=CC=CC(N)=O | -43.4 | -48.8